One bond to hydrogen stretched or pressed, calculated positions (Å) and forces (eV/Å, ±0.009). Atoms in the order of the SMILES, hydrogens last

molecule	bond	relaxed length (Å)	length (Å)	force on H, away from its neighbour (eV/Å)	energy above the relaxed shape (eV)
CC(=O)CCC(=O)OC(=O)C[SiH3]	C1–H15	1.090	1.307	-3.950	0.526
CC(=O)N/C=C/C=C/c1ccc(C)cc1	C8–H23	1.085	0.998	3.843	0.154
C=C(C)/C=C/CO	C1–H8	1.081	1.405	-4.753	1.037

CC(=O)CCC(=O)OC(=O)C[SiH3]

atom x y z Fx Fy Fz
C1 -2.663 1.019 2.181 -0.018 2.509 2.205
C2 -1.368 1.036 1.419 -0.010 0.273 0.127
O3 -0.567 0.128 1.484 -0.012 -0.085 0.024
C4 -1.103 2.248 0.551 0.001 0.045 -0.007
C5 0.266 2.183 -0.098 -0.002 -0.040 0.021
C6 0.360 0.976 -0.991 0.038 0.033 0.019
O7 -0.549 0.518 -1.626 -0.031 -0.023 -0.021
O8 1.629 0.496 -1.045 -0.001 -0.010 0.005
C9 1.845 -0.786 -1.570 0.006 -0.003 -0.023
O10 2.774 -0.937 -2.302 -0.014 0.000 0.012
C11 0.952 -1.868 -1.053 0.025 0.014 0.007
Si12 1.911 -3.470 -0.805 0.014 -0.009 -0.010
H13 -2.772 0.075 2.708 0.004 0.133 0.144
H14 -3.499 1.165 1.499 -0.020 0.164 0.119
H15 -2.683 2.007 3.037 0.064 -2.982 -2.590
H16 -1.206 3.149 1.160 0.001 -0.037 -0.012
H17 -1.887 2.291 -0.207 -0.005 -0.001 -0.007
H18 0.435 3.063 -0.719 0.003 0.018 -0.008
H19 1.059 2.137 0.644 -0.010 -0.002 -0.011
H20 0.173 -2.036 -1.797 -0.013 -0.004 -0.014
H21 0.453 -1.552 -0.139 -0.010 -0.002 0.007
H22 3.095 -3.219 0.035 -0.002 0.003 0.002
H23 1.019 -4.424 -0.120 -0.002 -0.003 0.002
H24 2.325 -4.036 -2.099 -0.005 0.006 0.009

CC(=O)N/C=C/C=C/c1ccc(C)cc1

atom x y z Fx Fy Fz
C1 -5.675 -1.157 -3.502 -0.019 0.030 0.005
C2 -4.208 -1.326 -3.203 -0.004 0.002 0.014
O3 -3.489 -2.054 -3.856 0.010 -0.013 -0.019
N4 -3.738 -0.602 -2.134 -0.003 -0.003 -0.003
C5 -2.411 -0.657 -1.722 -0.010 0.006 0.005
C6 -1.924 0.034 -0.681 0.031 0.018 0.026
C7 -0.540 -0.047 -0.275 0.053 -0.098 -0.095
C8 -0.032 0.636 0.767 2.288 -2.144 -1.845
C9 1.351 0.605 1.242 0.057 -0.074 -0.067
C10 2.361 -0.146 0.629 -0.006 0.019 0.029
C11 3.655 -0.141 1.129 0.010 0.001 -0.019
C12 3.998 0.612 2.253 -0.022 -0.021 -0.006
C13 5.406 0.638 2.772 0.004 0.024 0.000
C14 2.993 1.357 2.867 0.021 0.027 0.027
C15 1.697 1.356 2.371 -0.058 0.008 -0.010
H16 -6.170 -0.443 -2.845 0.015 -0.019 -0.019
H17 -5.781 -0.830 -4.534 0.001 -0.005 0.013
H18 -6.160 -2.126 -3.408 0.002 0.000 -0.001
H19 -4.380 -0.020 -1.629 -0.001 0.009 0.006
H20 -1.802 -1.315 -2.324 0.005 -0.011 -0.008
H21 -2.580 0.684 -0.111 -0.007 0.001 0.002
H22 0.097 -0.705 -0.857 -0.022 0.005 -0.008
H23 -0.648 1.228 1.282 -2.373 2.279 1.985
H24 2.138 -0.742 -0.245 0.003 -0.002 -0.002
H25 4.415 -0.732 0.636 0.003 -0.001 0.002
H26 5.914 1.554 2.465 0.006 -0.008 0.003
H27 5.425 0.602 3.860 0.001 -0.003 -0.003
H28 5.980 -0.204 2.391 0.003 -0.007 0.003
H29 3.228 1.947 3.745 -0.007 -0.010 -0.013
H30 0.933 1.942 2.866 0.016 -0.008 -0.003

C=C(C)/C=C/CO

atom x y z Fx Fy Fz
C1 -0.033 0.022 2.596 -3.712 1.398 0.724
C2 0.403 -0.083 1.332 -0.466 0.168 0.022
C3 1.776 -0.595 1.011 0.044 -0.003 0.095
C4 -0.475 0.305 0.230 -0.006 0.012 -0.055
C5 -0.155 0.258 -1.070 0.061 -0.021 -0.020
C6 -1.098 0.658 -2.156 -0.022 0.018 -0.024
O7 -1.363 -0.416 -3.053 0.007 0.008 0.014
H8 -1.322 0.504 2.879 4.360 -1.632 -0.957
H9 0.593 -0.258 3.432 -0.239 0.083 0.152
H10 2.311 -0.857 1.921 0.012 -0.006 -0.005
H11 2.356 0.156 0.473 -0.017 0.015 0.010
H12 1.723 -1.479 0.375 -0.023 -0.013 0.004
H13 -1.460 0.666 0.511 0.018 -0.010 0.028
H14 0.817 -0.102 -1.388 -0.021 0.006 0.004
H15 -0.665 1.443 -2.775 -0.001 -0.009 0.010
H16 -2.025 1.045 -1.722 0.010 -0.006 0.000
H17 -1.679 -1.155 -2.529 -0.005 -0.007 -0.002